Bonds broken and formed, computed (gas phase, 298.15 K, bond dissociation enthalpies in kJ/mol, machine-learned potential, ±3 kJ/mol)

CS(=O)(=O)c1cccc(OCC(N)=O)c1 + O -> NC(=O)COO + CS(=O)(=O)c1ccccc1: ΔH 263 kJ/mol
  broken: O-C in CS(=O)(=O)c1cccc(OCC(N)=O)c1 423, O-H in O 496
  formed: O-O in NC(=O)COO 182, C-H in CS(=O)(=O)c1ccccc1 474